Bond lengths and angles, calculated (gas phase, atoms numbered as in the SMILES, hydrogens last)

C=C(CO/C=C\CF)c1ccc(C#N)cc1

bond,length (Å)
C1=C2,1.337
C2-C3,1.506
C3-O4,1.424
O4-C5,1.364
C5=C6,1.332
C6-C7,1.487
C7-F8,1.396
C2-C9,1.479
C9:C10,1.397
C10:C11,1.385
C11:C12,1.395
C12-C13,1.434
C13#N14,1.158
C12:C15,1.395
C15:C16,1.386
C16:C9,1.398
C1-H17,1.081
C1-H18,1.081
C3-H19,1.093
C3-H20,1.089
C5-H21,1.086
C6-H22,1.081
C7-H23,1.087
C7-H24,1.090
C10-H25,1.081
C11-H26,1.080
C15-H27,1.080
C16-H28,1.080

angle,value (degrees)
C1-C2-C3,120.2
C1-C2-C9,122.5
C3-C2-C9,117.3
C2-C3-O4,111.9
C3-O4-C5,113.0
O4-C5-C6,122.1
C5-C6-C7,123.7
C6-C7-F8,109.3
C2-C9-C10,120.4
C2-C9-C16,121.0
C10-C9-C16,118.6
C9-C10-C11,121.0
C10-C11-C12,119.7
C11-C12-C13,120.1

C=C(CO/C=C\CN)C(=O)OC

bond,length (Å)
C1=C2,1.334
C2-C3,1.505
C3-O4,1.413
O4-C5,1.364
C5=C6,1.333
C6-C7,1.500
C7-N8,1.467
C2-C9,1.484
C9=O10,1.210
C9-O11,1.339
O11-C12,1.432
C1-H13,1.079
C1-H14,1.080
C3-H15,1.093
C3-H16,1.088
C5-H17,1.085
C6-H18,1.082
C7-H19,1.088
C7-H20,1.091
N8-H21,1.012
N8-H22,1.012
C12-H23,1.087
C12-H24,1.087
C12-H25,1.084

angle,value (degrees)
C1-C2-C3,123.8
C1-C2-C9,122.5
C3-C2-C9,113.6
C2-C3-O4,112.6
C3-O4-C5,114.7
O4-C5-C6,122.1
C5-C6-C7,124.6
C6-C7-N8,114.9
C2-C9-O10,122.7
C2-C9-O11,113.9
O10-C9-O11,123.5
C9-O11-C12,114.2

C=C(CO/C=C/CN)C(C)=O

bond,length (Å)
C1=C2,1.336
C2-C3,1.498
C3-O4,1.413
O4-C5,1.356
C5=C6,1.335
C6-C7,1.495
C7-N8,1.464
C2-C9,1.488
C9-C10,1.507
C9=O11,1.217
C1-H12,1.080
C1-H13,1.079
C3-H14,1.093
C3-H15,1.093
C5-H16,1.082
C6-H17,1.081
C7-H18,1.091
C7-H19,1.096
N8-H20,1.012
N8-H21,1.011
C10-H22,1.089
C10-H23,1.085
C10-H24,1.089

angle,value (degrees)
C1-C2-C3,123.4
C1-C2-C9,122.5
C3-C2-C9,114.1
C2-C3-O4,109.2
C3-O4-C5,115.6
O4-C5-C6,128.0
C5-C6-C7,121.0
C6-C7-N8,109.9
C2-C9-C10,119.6
C2-C9-O11,119.2
C10-C9-O11,121.2

C=C(CO/C=C/CN)OC

bond,length (Å)
C1=C2,1.333
C2-C3,1.497
C3-O4,1.409
O4-C5,1.355
C5=C6,1.335
C6-C7,1.495
C7-N8,1.465
C2-O9,1.358
O9-C10,1.414
C1-H11,1.077
C1-H12,1.077
C3-H13,1.094
C3-H14,1.094
C5-H15,1.082
C6-H16,1.081
C7-H17,1.096
C7-H18,1.091
N8-H19,1.012
N8-H20,1.011
C10-H21,1.085
C10-H22,1.091
C10-H23,1.091

angle,value (degrees)
C1-C2-C3,125.2
C1-C2-O9,126.7
C3-C2-O9,108.0
C2-C3-O4,109.8
C3-O4-C5,115.5
O4-C5-C6,128.0
C5-C6-C7,121.2
C6-C7-N8,109.9
C2-O9-C10,116.1

C=C(CO/C=C\CN)OC

bond,length (Å)
C1=C2,1.333
C2-C3,1.503
C3-O4,1.411
O4-C5,1.361
C5=C6,1.331
C6-C7,1.497
C7-N8,1.472
C2-O9,1.361
O9-C10,1.414
C1-H11,1.079
C1-H12,1.078
C3-H13,1.095
C3-H14,1.089
C5-H15,1.085
C6-H16,1.081
C7-H17,1.095
C7-H18,1.088
N8-H19,1.012
N8-H20,1.012
C10-H21,1.085
C10-H22,1.091
C10-H23,1.091

angle,value (degrees)
C1-C2-C3,124.8
C1-C2-O9,126.9
C3-C2-O9,108.3
C2-C3-O4,113.0
C3-O4-C5,114.4
O4-C5-C6,121.9
C5-C6-C7,123.5
C6-C7-N8,110.0
C2-O9-C10,116.0

C=C(CO/C=C/CN)c1ccc(C#N)cc1

bond,length (Å)
C1=C2,1.338
C2-C3,1.498
C3-O4,1.418
O4-C5,1.356
C5=C6,1.335
C6-C7,1.495
C7-N8,1.464
C2-C9,1.479
C9:C10,1.398
C10:C11,1.386
C11:C12,1.395
C12-C13,1.434
C13#N14,1.158
C12:C15,1.396
C15:C16,1.385
C16:C9,1.399
C1-H17,1.080
C1-H18,1.081
C3-H19,1.096
C3-H20,1.092
C5-H21,1.082
C6-H22,1.081
C7-H23,1.096
C7-H24,1.091
N8-H25,1.012
N8-H26,1.011
C10-H27,1.080
C11-H28,1.080
C15-H29,1.080
C16-H30,1.080

angle,value (degrees)
C1-C2-C3,119.7
C1-C2-C9,122.3
C3-C2-C9,117.9
C2-C3-O4,108.5
C3-O4-C5,115.7
O4-C5-C6,127.9
C5-C6-C7,121.2
C6-C7-N8,109.9
C2-C9-C10,120.9
C2-C9-C16,120.7
C10-C9-C16,118.4
C9-C10-C11,121.0
C10-C11-C12,119.8
C11-C12-C13,120.1